Electron affinities of radicals (calculated, gas phase, 298.15 K, machine-learned potential, ±0.4 kcal/mol):

radical: anion, electron affinity (kcal/mol)
CCOC(=O)[CH]c1ccccc1: CCOC(=O)[CH-]c1ccccc1, 45.5
CNS(=O)(=O)[CH]S: CNS(=O)(=O)[CH-]S, 50.1
[CH2]S(=O)(=O)c1ccc2ccc(C=C)nc2c1: C=Cc1ccc2ccc(S([CH2-])(=O)=O)cc2n1, 58.5
CC(C)(C[S])[N+](=O)[O-]: CC(C)(C[S-])[N+](=O)[O-], 60.8
CNS(=O)(=O)C[S]: CNS(=O)(=O)C[S-], 70.5
C[N]S(=O)(=O)CS: C[N-]S(=O)(=O)CS, 72.8